# Conformers of CN(C)[C@@H]1c2cccc(F)c2CC[C@H]1NN (calculated, isolated molecules, atoms numbered as in the SMILES, hydrogens last, from a machine-learned potential, ±0.4 kJ/mol)

conformer	shape	ΔE (kJ/mol)
1	C1-N2-C4-C5 -92°; C13-C14-N15-N16 -74°; C14-N15-N16-H33 -31°	0.0
2	C1-N2-C4-C5 -92°; C13-C14-N15-N16 -73°; C14-N15-N16-H33 153°	0.3
3	C1-N2-C4-C5 -151°; C13-C14-N15-N16 57°; C14-N15-N16-H33 -89°	3.2
4	C1-N2-C4-C5 -151°; C13-C14-N15-N16 54°; C14-N15-N16-H33 88°	4.8
5	C1-N2-C4-C5 43°; C13-C14-N15-N16 66°; C14-N15-N16-H33 96°	4.8